**Conformers (calculated, isolated molecules, atoms numbered as in the SMILES, hydrogens last, ±0.4 kJ/mol)**

**CO[C@@H]1O[C@H]1O**

conformer: shape, ΔE (kJ/mol)
1: C1-O2-C3-O4 -79°; O4-C5-O6-H12 -86°, 0.0
2: C1-O2-C3-O4 171°; O4-C5-O6-H12 -82°, 10.1

**CC(=O)[C@@H]1CCC=C[C@@H]1CC#N**

1: C1-C2-C4-C5 -86°; C8-C9-C10-C11 -175°, 0.0
2: C1-C2-C4-C5 -162°; C8-C9-C10-C11 56°, 2.6
3: C1-C2-C4-C5 -22°; C8-C9-C10-C11 -72°, 4.9
4: C1-C2-C4-C5 -44°; C8-C9-C10-C11 56°, 5.2
5: C1-C2-C4-C5 -150°; C8-C9-C10-C11 -54°, 10.1

**O=C1N[C@@H](F)[C@H]1c1ccncc1**

1: C4-C6-C7-C8 -59°, 0.0
2: C4-C6-C7-C8 66°, 0.1